**Bond dissociation enthalpy by substituent (computed, gas phase, 298.15 K, from a machine-learned potential, ±2 kJ/mol)**

substituent,molecule,product,bond dissociation enthalpy (kJ/mol)
hydroxy,CCC(C)(C)CO,CC[C](C)C + [CH2]O,351
cyclopropyl,CCC(C)(C)CC1CC1,CC[C](C)C + [CH2]C1CC1,348
methoxycarbonyl,CCC(C)(C)CC(=O)OC,CC[C](C)C + [CH2]C(=O)OC,346
fluoro,CCC(C)(C)CF,CC[C](C)C + [CH2]F,374
amino,CCC(C)(C)CN,CC[C](C)C + [CH2]N,331
acetyl,CCC(C)(C)CC(C)=O,CC[C](C)C + [CH2]C(C)=O,335
methylsulfonyl,CCC(C)(C)CS(C)(=O)=O,CC[C](C)C + [CH2]S(C)(=O)=O,370
bromo,CCC(C)(C)CBr,CC[C](C)C + [CH2]Br,368
chloro,CCC(C)(C)CCl,CC[C](C)C + [CH2]Cl,362
nitro,CCC(C)(C)C[N+](=O)[O-],CC[C](C)C + [CH2][N+](=O)[O-],369
ethynyl,C#CCC(C)(C)CC,C#C[CH2] + CC[C](C)C,321
tert-butyl,CCC(C)(C)CC(C)(C)C,CC[C](C)C + [CH2]C(C)(C)C,335

substituent,molecule,product,bond dissociation enthalpy (kJ/mol)
methoxycarbonyl,COC(=O)CC(=O)N(C)CSC,COC(=O)CC(=O)N(C)[CH]SC + [H],392
methylsulfonyl,CSCN(C)C(=O)CS(C)(=O)=O,CS[CH]N(C)C(=O)CS(C)(=O)=O + [H],387
dihydroxyboryl,CSCN(C)C(=O)CB(O)O,CS[CH]N(C)C(=O)CB(O)O + [H],383
methoxy,COCC(=O)N(C)CSC,COCC(=O)N(C)[CH]SC + [H],385
aminomethyl,CSCN(C)C(=O)CCN,CS[CH]N(C)C(=O)CCN + [H],386
benzyl,CSCN(C)C(=O)CCc1ccccc1,CS[CH]N(C)C(=O)CCc1ccccc1 + [H],390
acetamido,CSCN(C)C(=O)CNC(C)=O,CS[CH]N(C)C(=O)CNC(C)=O + [H],389
hydroxy,CSCN(C)C(=O)CO,CS[CH]N(C)C(=O)CO + [H],386
4-cyanophenyl,CSCN(C)C(=O)Cc1ccc(C#N)cc1,CS[CH]N(C)C(=O)Cc1ccc(C#N)cc1 + [H],387
ethynyl,C#CCC(=O)N(C)CSC,C#CCC(=O)N(C)[CH]SC + [H],386
dimethylamino,CSCN(C)C(=O)CN(C)C,CS[CH]N(C)C(=O)CN(C)C + [H],384
chloro,CSCN(C)C(=O)CCl,CS[CH]N(C)C(=O)CCl + [H],386

substituent,molecule,product,bond dissociation enthalpy (kJ/mol)
fluoro,COC(CF)(CC(=O)O)OC,[CH3] + COC([O])(CF)CC(=O)O,347
methoxymethyl,COCCC(CC(=O)O)(OC)OC,COCCC([O])(CC(=O)O)OC + [CH3],345
4-pyridyl,COC(CC(=O)O)(Cc1ccncc1)OC,[CH3] + COC([O])(CC(=O)O)Cc1ccncc1,347
H,COC(C)(CC(=O)O)OC,[CH3] + COC(C)([O])CC(=O)O,352
methyl,CCC(CC(=O)O)(OC)OC,CCC([O])(CC(=O)O)OC + [CH3],351
carboxymethyl,COC(CCC(=O)O)(CC(=O)O)OC,[CH3] + COC([O])(CCC(=O)O)CC(=O)O,347